**Calculated conformers (isolated molecules, atoms numbered as in the SMILES, hydrogens last, machine-learned potential, ±0.4 kJ/mol)**

Cc1cncn1C(=O)C[C@@H]1CC[C@@H]2C[C@@H]3[C@H](CC[C@H]3Br)CC[C@@H]2N1:

conformer,shape,relative energy (kJ/mol)
1,C5-N6-C7-O8 -173°; N6-C7-C9-C10 88°; C7-C9-C10-C11 48°,0.00
2,C5-N6-C7-O8 -178°; N6-C7-C9-C10 175°; C7-C9-C10-C11 -71°; C9 on C10 equatorial; C14 on C13 axial; C22 on C23 equatorial,5.26
3,C5-N6-C7-O8 0°; N6-C7-C9-C10 -173°; C7-C9-C10-C11 -179°; hydrogen bond N24-H···O8 2.28 Å,16.49
4,C5-N6-C7-O8 177°; N6-C7-C9-C10 -77°; C7-C9-C10-C11 -61°; C9 on C10 equatorial; C14 on C13 axial; C22 on C23 equatorial,16.83
5,C5-N6-C7-O8 177°; N6-C7-C9-C10 106°; C7-C9-C10-C11 -66°; C9 on C10 equatorial; C14 on C13 axial; C22 on C23 equatorial,17.46

Cc1cncn1C(=O)CC1CCCC1:

conformer,shape,relative energy (kJ/mol)
1,C5-N6-C7-O8 178°; N6-C7-C9-C10 -175°; C7-C9-C10-C11 70°,0.00
2,C5-N6-C7-O8 -176°; N6-C7-C9-C10 77°; C7-C9-C10-C11 60°,1.00
3,C5-N6-C7-O8 179°; N6-C7-C9-C10 -175°; C7-C9-C10-C11 -174°,3.02
4,C5-N6-C7-O8 -179°; N6-C7-C9-C10 101°; C7-C9-C10-C11 176°,3.38
5,C5-N6-C7-O8 177°; N6-C7-C9-C10 98°; C7-C9-C10-C11 -57°,6.54

Cc1cncnc1C(=O)N(C(=O)O)c1cccc(Cl)c1:

conformer,shape,relative energy (kJ/mol)
1,N6-C7-C8-O9 119°; C7-C8-N10-C11 173°; C8-N10-C11-O12 -179°; N10-C11-O13-H26 2°; C8-N10-C14-C15 113°; hydrogen bond O13-H···O9 1.64 Å,0.00
2,N6-C7-C8-O9 -120°; C7-C8-N10-C11 -173°; C8-N10-C11-O12 179°; N10-C11-O13-H26 -2°; C8-N10-C14-C15 68°; hydrogen bond O13-H···O9 1.64 Å,0.98
3,N6-C7-C8-O9 -121°; C7-C8-N10-C11 28°; C8-N10-C11-O12 13°; N10-C11-O13-H26 -177°; C8-N10-C14-C15 71°,14.18
4,N6-C7-C8-O9 -122°; C7-C8-N10-C11 27°; C8-N10-C11-O12 14°; N10-C11-O13-H26 -178°; C8-N10-C14-C15 -110°,14.70
5,N6-C7-C8-O9 -129°; C7-C8-N10-C11 29°; C8-N10-C11-O12 -165°; N10-C11-O13-H26 -177°; C8-N10-C14-C15 -120°,19.69

Cc1cncnc1CN:

conformer,shape,relative energy (kJ/mol)
1,N6-C7-C8-N9 0°; C7-C8-N9-H17 -57°,0.00
2,N6-C7-C8-N9 115°; C7-C8-N9-H17 84°,12.29